Electron affinities of radicals, computed (isolated molecules, 298.15 K, from a machine-learned potential, ±0.6 kcal/mol):

radical	anion	electron affinity (kcal/mol)
[CH2]C(=O)Oc1ccnc(Cc2ccccc2)c1	[CH2-]C(=O)Oc1ccnc(Cc2ccccc2)c1	57.8